Calculated proton affinity by substituent (isolated molecules, 298.15 K, from a machine-learned potential, ±2 kJ/mol)

{"substituent": "formyl", "molecule": "O=Cc1cnc(C(F)(F)F)nc1", "product": "O=Cc1cnc(C(F)(F)F)[nH+]c1", "proton_affinity_kj_per_mol": 832}
{"substituent": "bromo", "molecule": "FC(F)(F)c1ncc(Br)cn1", "product": "FC(F)(F)c1ncc(Br)c[nH+]1", "proton_affinity_kj_per_mol": 836}
{"substituent": "vinyl", "molecule": "C=Cc1cnc(C(F)(F)F)nc1", "product": "C=Cc1cnc(C(F)(F)F)[nH+]c1", "proton_affinity_kj_per_mol": 865}
{"substituent": "methyl", "molecule": "Cc1cnc(C(F)(F)F)nc1", "product": "Cc1cnc(C(F)(F)F)[nH+]c1", "proton_affinity_kj_per_mol": 867}
{"substituent": "ethyl", "molecule": "CCc1cnc(C(F)(F)F)nc1", "product": "CCc1cnc(C(F)(F)F)[nH+]c1", "proton_affinity_kj_per_mol": 872}
{"substituent": "isopropyl", "molecule": "CC(C)c1cnc(C(F)(F)F)nc1", "product": "CC(C)c1cnc(C(F)(F)F)[nH+]c1", "proton_affinity_kj_per_mol": 876}
{"substituent": "tert-butyl", "molecule": "CC(C)(C)c1cnc(C(F)(F)F)nc1", "product": "CC(C)(C)c1cnc(C(F)(F)F)[nH+]c1", "proton_affinity_kj_per_mol": 882}
{"substituent": "benzyl", "molecule": "FC(F)(F)c1ncc(Cc2ccccc2)cn1", "product": "FC(F)(F)c1ncc(Cc2ccccc2)c[nH+]1", "proton_affinity_kj_per_mol": 884}